Reaction thermochemistry, computed (isolated molecules, 298.15 K, machine-learned potential, ±0.03 eV):

reaction                                                                                               reaction enthalpy (eV)
FC(F)C1(Cl)NCCC1CNc1ccc2cnnnc2c1 + O[N+](=O)[O-] → O=[N+]([O-])c1c(NCC2CCNC2(Cl)C(F)F)ccc2cnnnc12 + O  -0.920
[N-]=[N+]=NC=CC1CCC1 + ClCl → [N-]=[N+]=NC=CC1CC(Cl)C1 + Cl                                            -1.395
C#CCNCCc1ccccc1 + ClCl → C#CCNCCc1cccc(Cl)c1 + Cl                                                      -1.248
C=Cc1ccnc(Br)c1 + O → CC(O)c1ccnc(Br)c1                                                                -0.429
CSc1cc(C=O)[nH]n1 + ClCl → O=Cc1cc(SCCl)n[nH]1 + Cl                                                    -1.114
C#CCNC(=O)OCCC + O → C#CCNC(=O)O + CCCO                                                                0.185